Tautomeric equilibria (calculated, gas phase, 298.15 K, ±0.4 kcal/mol)

tautomer A: tautomer B; ΔH (A to B) (kcal/mol); ΔG (A to B) (kcal/mol)
- Nc1nc(C(F)(F)F)c[nH]1: Nc1ncc(C(F)(F)F)[nH]1; 2.4; 2.4
- Nc1nc(C(F)(F)F)c[nH]1: N=c1[nH]cc(C(F)(F)F)[nH]1; 12.3; 11.5
- Nc1nc(C=O)c[nH]1: NC1=NC(C=O)C=N1; 13.9; 13.4
- Nc1nc(C=O)c[nH]1: N=c1[nH]cc(C=O)[nH]1; 7.4; 7.5
- Nc1nc(C=O)c[nH]1: Nc1ncc(C=O)[nH]1; -3.5; -3.3
- Nc1nc(C=O)c[nH]1: N=C1N=CC(C=O)N1; 19.3; 19.0
- Nc1nc(Cc2ccccc2)c[nH]1: N=c1[nH]cc(Cc2ccccc2)[nH]1; 10.4; 10.3
- Nc1nc(Cc2ccccc2)c[nH]1: Nc1ncc(Cc2ccccc2)[nH]1; 0.6; 0.6
- Nc1nc(F)c[nH]1: Nc1ncc(F)[nH]1; 4.8; 4.8
- Nc1nc(F)c[nH]1: N=c1[nH]cc(F)[nH]1; 15.2; 15.2